Tautomers (calculated, isolated molecules, 298.15 K, from a machine-learned potential, ±0.4 kcal/mol)

tautomer A	tautomer B	ΔH (A to B) (kcal/mol)	ΔG (A to B) (kcal/mol)
CSCNC(=O)OCBr	CSCN=C(O)OCBr	18.2	18.6